# Computed heats of reaction (gas phase, 298.15 K, from a machine-learned potential, ±0.7 kcal/mol)

reaction: ΔH (kcal/mol) | Gibbs energy of reaction (kcal/mol)
- CN(C)c1cc(C(C)(C)C)n[nH]1 + ClCl → CN(C)c1cc(C(C)(C)CCl)n[nH]1 + Cl: -29.2 | -28.4
- CN(C)c1cc(C(N)=O)[nH]n1 + C → Cc1cc(N(C)C)n[nH]1 + NC=O: 9.4 | 6.5